**Conformers, computed (gas phase, atoms numbered as in the SMILES, hydrogens last, ±0.004 eV)**

C[C@@H](CC[C@@H]1OCOC[C@H]1N(C)N)n1nnc(C(=O)O)n1

conformer: shape | relative energy (eV)
- 1: C1-C2-C3-C4 -175°; C2-C3-C4-C5 87°; C3-C4-C5-O6 -56°; C9-C10-N11-C12 -70°; C10-N11-N13-H39 151°; C4 on C5 equatorial; N11 on C10 equatorial; hydrogen bond O20-H···N16 2.12 Å | 0.000
- 2: C1-C2-C3-C4 173°; C2-C3-C4-C5 55°; C3-C4-C5-O6 -161°; C9-C10-N11-C12 -67°; C10-N11-N13-H39 158°; C4 on C5 equatorial; N11 on C10 equatorial | 0.068
- 3: C1-C2-C3-C4 -58°; C2-C3-C4-C5 -55°; C3-C4-C5-O6 -55°; C9-C10-N11-C12 -67°; C10-N11-N13-H39 154°; C4 on C5 equatorial; N11 on C10 equatorial | 0.074
- 4: C1-C2-C3-C4 -180°; C2-C3-C4-C5 111°; C3-C4-C5-O6 56°; C9-C10-N11-C12 83°; C10-N11-N13-H39 -98°; C4 on C5 equatorial; N11 on C10 equatorial | 0.104
- 5: C1-C2-C3-C4 56°; C2-C3-C4-C5 162°; C3-C4-C5-O6 -53°; C9-C10-N11-C12 60°; C10-N11-N13-H39 -150°; C4 on C5 axial; N11 on C10 axial | 0.207

C[C@@H](CC[C@H]1OCOC[C@@H]1N(C)N)n1nnc(C(=O)O)n1

- 1: C1-C2-C3-C4 -171°; C2-C3-C4-C5 -149°; C3-C4-C5-O6 -60°; C9-C10-N11-C12 59°; C10-N11-N13-H39 -152°; C4 on C5 equatorial; N11 on C10 equatorial; hydrogen bond O20-H···N21 2.15 Å | 0.000
- 2: C1-C2-C3-C4 68°; C2-C3-C4-C5 90°; C3-C4-C5-O6 60°; C9-C10-N11-C12 72°; C10-N11-N13-H39 97°; C4 on C5 equatorial; N11 on C10 equatorial | 0.025
- 3: C1-C2-C3-C4 -165°; C2-C3-C4-C5 -69°; C3-C4-C5-O6 78°; C9-C10-N11-C12 -53°; C10-N11-N13-H39 152°; C4 on C5 equatorial; N11 on C10 equatorial; hydrogen bond O20-H···N16 2.14 Å | 0.061
- 4: C1-C2-C3-C4 174°; C2-C3-C4-C5 57°; C3-C4-C5-O6 54°; C9-C10-N11-C12 -50°; C10-N11-N13-H39 81°; C4 on C5 equatorial; N11 on C10 equatorial | 0.116
- 5: C1-C2-C3-C4 -61°; C2-C3-C4-C5 -64°; C3-C4-C5-O6 73°; C9-C10-N11-C12 -54°; C10-N11-N13-H39 151°; C4 on C5 equatorial; N11 on C10 equatorial | 0.136